**Effects of one substituent (calculated, gas phase, 298.15 K, ±0.03 eV)**

Bond dissociation enthalpy

| substituent | molecule | product | bond dissociation enthalpy (eV) |
| --- | --- | --- | --- |
| methoxycarbonyl | COC(=O)c1cc2cccc(Br)c2[nH]1 | COC(=O)c1cc2cc[c]c(Br)c2[nH]1 + [H] | 4.954 |
| cyano | N#Cc1cc2cccc(Br)c2[nH]1 | N#Cc1cc2cc[c]c(Br)c2[nH]1 + [H] | 4.962 |
| cyclopropyl | Brc1cccc2cc(C3CC3)[nH]c12 | Brc1[c]ccc2cc(C3CC3)[nH]c12 + [H] | 4.957 |
| methylsulfonyl | CS(=O)(=O)c1cc2cccc(Br)c2[nH]1 | CS(=O)(=O)c1cc2cc[c]c(Br)c2[nH]1 + [H] | 4.960 |
| nitro | O=[N+]([O-])c1cc2cccc(Br)c2[nH]1 | O=[N+]([O-])c1cc2cc[c]c(Br)c2[nH]1 + [H] | 4.962 |
| chloro | Clc1cc2cccc(Br)c2[nH]1 | Clc1cc2cc[c]c(Br)c2[nH]1 + [H] | 4.961 |
| ethynyl | C#Cc1cc2cccc(Br)c2[nH]1 | C#Cc1cc2cc[c]c(Br)c2[nH]1 + [H] | 4.956 |
| methyl | Cc1cc2cccc(Br)c2[nH]1 | Cc1cc2cc[c]c(Br)c2[nH]1 + [H] | 4.956 |

| substituent | molecule | product | bond dissociation enthalpy (eV) |
| --- | --- | --- | --- |
| ethynyl | C#CCOCOCc1ccc(Cl)cc1 | C#CC[O] + [CH2]OCc1ccc(Cl)cc1 | 3.930 |
| silyl | [SiH3]COCOCc1ccc(Cl)cc1 | [O]C[SiH3] + [CH2]OCc1ccc(Cl)cc1 | 3.585 |
| phenyl | Clc1ccc(COCOCc2ccccc2)cc1 | [CH2]OCc1ccc(Cl)cc1 + [O]Cc1ccccc1 | 3.957 |
| cyclobutyl | Clc1ccc(COCOCC2CCC2)cc1 | [CH2]OCc1ccc(Cl)cc1 + [O]CC1CCC1 | 3.857 |
| H | COCOCc1ccc(Cl)cc1 | C[O] + [CH2]OCc1ccc(Cl)cc1 | 3.875 |
| fluoro | FCOCOCc1ccc(Cl)cc1 | [O]CF + [CH2]OCc1ccc(Cl)cc1 | 3.777 |
| trifluoromethoxy | FC(F)(F)OCOCOCc1ccc(Cl)cc1 | [O]COC(F)(F)F + [CH2]OCc1ccc(Cl)cc1 | 3.849 |

Deprotonation enthalpy

| substituent | molecule | product | deprotonation enthalpy (eV) |
| --- | --- | --- | --- |
| methoxycarbonyl | COC(=O)C(C)CCC(=O)O | COC(=O)[C-](C)CCC(=O)O | 15.349 |
| methylsulfonyl | CC(CCC(=O)O)S(C)(=O)=O | C[C-](CCC(=O)O)S(C)(=O)=O | 15.491 |
| carbamoyl | CC(CCC(=O)O)C(N)=O | C[C-](CCC(=O)O)C(N)=O | 15.424 |
| peroxycarboxy | CC(CCC(=O)O)C(=O)OO | C[C-](CCC(=O)O)C(=O)OO | 14.974 |
| nitro | CC(CCC(=O)O)[N+](=O)[O-] | C[C-](CCC(=O)O)[N+](=O)[O-] | 14.702 |
| cyano | CC(C#N)CCC(=O)O | C[C-](C#N)CCC(=O)O | 16.130 |
| carboxy | CC(CCC(=O)O)C(=O)O | C[C-](CCC(=O)O)C(=O)O | 15.406 |